## Bond dissociation enthalpy by substituent, calculated (gas phase, 298.15 K, machine-learned potential, ±0.02 eV)

| substituent | molecule | product | bond dissociation enthalpy (eV) |
| --- | --- | --- | --- |
| fluoro | Fc1ccc(-c2ccccc2)s1 | Fc1[c]cc(-c2ccccc2)s1 + [H] | 5.091 |
| dimethylamino | CN(C)c1ccc(-c2ccccc2)s1 | CN(C)c1[c]cc(-c2ccccc2)s1 + [H] | 5.012 |
| carbamoyl | NC(=O)c1ccc(-c2ccccc2)s1 | NC(=O)c1[c]cc(-c2ccccc2)s1 + [H] | 4.958 |
| trifluoromethyl | FC(F)(F)c1ccc(-c2ccccc2)s1 | FC(F)(F)c1[c]cc(-c2ccccc2)s1 + [H] | 5.067 |
| H | (2-thienyl)benzene (c1ccc(-c2cccs2)cc1) | [c]1csc(-c2ccccc2)c1 + [H] | 4.990 |
| vinyl | C=Cc1ccc(-c2ccccc2)s1 | C=Cc1[c]cc(-c2ccccc2)s1 + [H] | 5.013 |
| chloro | Clc1ccc(-c2ccccc2)s1 | Clc1[c]cc(-c2ccccc2)s1 + [H] | 5.061 |
| formyl | O=Cc1ccc(-c2ccccc2)s1 | O=Cc1[c]cc(-c2ccccc2)s1 + [H] | 5.011 |